A distorted molecule: calculated positions (Å) and forces (kcal/mol/Å, ±0.2); atoms in the order of the SMILES, hydrogens last

## C=CO[C@H](/C=C/NC(C)=O)c1ccco1

Energy above the relaxed shape: 13.3 kcal/mol

28
positions, forces
C 1.231 1.393 -3.375 54.3 10.9 22.6
C 2.117 1.324 -2.332 -76.8 -22.6 -18.8
O 1.883 0.765 -1.114 6.4 0.7 9.5
C 0.580 0.197 -0.816 -5.9 52.9 -19.9
C 0.447 0.148 0.679 14.5 -19.1 -40.8
C -0.546 0.756 1.301 49.3 -30.7 21.4
N -0.674 0.694 2.658 -64.4 43.0 11.7
C -1.742 1.372 3.295 50.7 -41.6 29.8
C -1.786 1.191 4.802 27.0 8.9 -3.2
O -2.552 2.011 2.714 -28.0 24.7 -29.2
C 0.412 -1.055 -1.528 11.3 -69.3 7.6
C -0.476 -1.595 -2.409 46.3 -32.9 22.0
C -0.106 -3.003 -2.592 -0.6 29.3 5.9
C 0.969 -3.211 -1.796 -5.2 22.0 11.2
O 1.299 -2.064 -1.097 -16.6 -1.4 -22.7
H 0.254 0.995 -3.388 -16.3 -8.1 2.2
H 1.611 1.864 -4.272 -3.9 0.5 0.6
H 3.079 1.719 -2.378 31.6 12.2 -2.5
H -0.164 0.888 -1.271 3.2 -4.5 12.4
H 1.176 -0.513 1.121 -0.3 2.2 11.7
H -1.219 1.344 0.813 -42.2 34.3 -26.3
H -0.069 0.163 3.201 24.3 -20.4 19.1
H -0.957 0.593 5.209 -6.1 5.6 -5.1
H -2.702 0.722 5.049 -21.4 -11.4 5.4
H -1.786 2.175 5.277 1.2 -3.0 -2.9
H -1.250 -1.090 -2.860 -34.5 21.3 -21.3
H -0.573 -3.702 -3.256 -1.0 -2.9 -0.4
H 1.556 -4.080 -1.576 3.1 -0.4 -0.2

Bond to hydrogen, length, relaxed length, force on H away from its neighbour:
C1–H16 1.055 1.078 18.1
C1–H17 1.082 1.077 -1.6
C2–H18 1.041 1.080 33.9
C4–H19 1.113 1.093 -10.0
C5–H20 1.079 1.084 3.2
C6–H21 1.018 1.080 60.3
N7–H22 0.971 1.005 37.0
C9–H23 1.100 1.087 -9.5
C9–H24 1.058 1.087 24.8
C9–H25 1.093 1.087 -4.0
C12–H26 1.028 1.075 45.8
C13–H27 1.071 1.074 2.6
C14–H28 1.072 1.073 2.0